Bond dissociation enthalpies (calculated, isolated molecules, 298.15 K, some bonds left out, machine-learned potential, ±0.5 kcal/mol)

O=C=C[N+](=O)[O-]

bond,radicals formed,bond dissociation enthalpy (kcal/mol)
C-N,[CH]=C=O + O=[N+][O-],58.8
C-H,O=C=[C][N+](=O)[O-] + hydrogen atom ([H]),110.6

CSCC=NCN

bond,radicals formed,bond dissociation enthalpy (kcal/mol)
C-S,C[S] + [CH2]C=NCN,62.9
C-N,CSCC=[N] + [CH2]N,71.1
C-S,methyl radical ([CH3]) + NCN=CC[S],74.9
C-N,[CH2]N=CCSC + amino radical ([NH2]),76.6
C-H,CSCC=N[CH]N + hydrogen atom ([H]),77.7
C-C,[CH2]SC + [CH]=NCN,83.2
C-H,CS[CH]C=NCN + hydrogen atom ([H]),84.0
C-H,[CH2]SCC=NCN + hydrogen atom ([H]),94.2
C-H,CSC[C]=NCN + hydrogen atom ([H]),98.0
N-H,CSCC=NC[NH] + hydrogen atom ([H]),101.3

C#Cc1ccnc(C=O)n1

bond,radicals formed,bond dissociation enthalpy (kcal/mol)
C-C,C#Cc1ccn[c]n1 + formyl radical ([CH]=O),91.1
C-H,C#Cc1ccnc([C]=O)n1 + hydrogen atom ([H]),91.5
C-H,C#Cc1c[c]nc(C=O)n1 + hydrogen atom ([H]),107.3
C-H,C#Cc1[c]cnc(C=O)n1 + hydrogen atom ([H]),115.5
C-C,[C]#C + O=Cc1n[c]ccn1,132.1
C-H,[C]#Cc1ccnc(C=O)n1 + hydrogen atom ([H]),134.1

c1ccc(OCc2ccoc2)cc1

bond,radicals formed,bond dissociation enthalpy (kcal/mol)
C-O,phenoxy radical ([O]c1ccccc1) + [CH2]c1ccoc1,54.7
C-H,[CH](Oc1ccccc1)c1ccoc1 + hydrogen atom ([H]),86.3
C-O,phenyl radical ([c]1ccccc1) + [O]Cc1ccoc1,102.1
C-C,[CH2]Oc1ccccc1 + [c]1ccoc1,106.9
C-H,[c]1ccccc1OCc1ccoc1 + hydrogen atom ([H]),112.1
C-H,[c]1cccc(OCc2ccoc2)c1 + hydrogen atom ([H]),112.4
C-H,[c]1ccc(OCc2ccoc2)cc1 + hydrogen atom ([H]),113.7
C-H,[c]1cc(COc2ccccc2)co1 + hydrogen atom ([H]),119.8
C-H,[c]1occc1COc1ccccc1 + hydrogen atom ([H]),120.1
C-H,[c]1cocc1COc1ccccc1 + hydrogen atom ([H]),120.3

C=CCSC=Cc1cccs1

bond,radicals formed,bond dissociation enthalpy (kcal/mol)
C-S,allyl radical ([CH2]C=C) + [S]C=Cc1cccs1,48.5
C-H,C=C[CH]SC=Cc1cccs1 + hydrogen atom ([H]),83.5
C-S,C=CC[S] + [CH]=Cc1cccs1,87.6
C-C,vinyl radical ([CH]=C) + [CH2]SC=Cc1cccs1,93.8
C-H,C=CCSC=[C]c1cccs1 + hydrogen atom ([H]),102.4
C-H,C=CCS[C]=Cc1cccs1 + hydrogen atom ([H]),104.0
C-H,C=[C]CSC=Cc1cccs1 + hydrogen atom ([H]),107.3
C-H,[CH]=CCSC=Cc1cccs1 + hydrogen atom ([H]),111.5
C-H,C=CCSC=Cc1[c]ccs1 + hydrogen atom ([H]),114.0
C-H,C=CCSC=Cc1c[c]cs1 + hydrogen atom ([H]),115.2
C-H,C=CCSC=Cc1cc[c]s1 + hydrogen atom ([H]),117.6
C-C,[CH]=CSCC=C + [c]1cccs1,122.7

COC(=O)CSCC1CC1

bond,radicals formed,bond dissociation enthalpy (kcal/mol)
C-S,[CH2]C(=O)OC + [S]CC1CC1,69.0
C-S,COC(=O)C[S] + [CH2]C1CC1,72.7
C-C,CO[C]=O + [CH2]SCC1CC1,85.2
C-H,COC(=O)[CH]SCC1CC1 + hydrogen atom ([H]),86.2
C-C,[CH2]SCC(=O)OC + [CH]1CC1,92.1
C-H,COC(=O)CS[CH]C1CC1 + hydrogen atom ([H]),92.6
C-H,[CH2]OC(=O)CSCC1CC1 + hydrogen atom ([H]),98.4
C-O,methoxy radical (C[O]) + O=[C]CSCC1CC1,99.3
C-H,COC(=O)CSC[C]1CC1 + hydrogen atom ([H]),106.3
C-H,COC(=O)CSCC1[CH]C1 + hydrogen atom ([H]),107.7

NS(=O)(=O)c1ccnc(NCc2ccnc3c2CCCCCC3)n1

bond,radicals formed,bond dissociation enthalpy (kcal/mol)
C-N,[NH]c1nccc(S(N)(=O)=O)n1 + [CH2]c1ccnc2c1CCCCCC2,76.7
C-S,N[S](=O)=O + [c]1ccnc(NCc2ccnc3c2CCCCCC3)n1,77.9
N-S,amino radical ([NH2]) + O=[S](=O)c1ccnc(NCc2ccnc3c2CCCCCC3)n1,78.3
C-H,NS(=O)(=O)c1ccnc(N[CH]c2ccnc3c2CCCCCC3)n1 + hydrogen atom ([H]),82.4
C-H,NS(=O)(=O)c1ccnc(NCc2ccnc3c2CCCCC[CH]3)n1 + hydrogen atom ([H]),90.4
C-H,NS(=O)(=O)c1ccnc(NCc2ccnc3c2[CH]CCCCC3)n1 + hydrogen atom ([H]),92.0
C-C,[CH2]Nc1nccc(S(N)(=O)=O)n1 + [c]1ccnc2c1CCCCCC2,93.9
C-H,NS(=O)(=O)c1ccnc(NCc2ccnc3c2CC[CH]CCC3)n1 + hydrogen atom ([H]),96.2
C-H,NS(=O)(=O)c1ccnc(NCc2ccnc3c2CCC[CH]CC3)n1 + hydrogen atom ([H]),96.4
C-H,NS(=O)(=O)c1ccnc(NCc2ccnc3c2C[CH]CCCC3)n1 + hydrogen atom ([H]),97.0
C-H,NS(=O)(=O)c1ccnc(NCc2ccnc3c2CCCC[CH]C3)n1 + hydrogen atom ([H]),98.3
N-H,NS(=O)(=O)c1ccnc([N]Cc2ccnc3c2CCCCCC3)n1 + hydrogen atom ([H]),102.1
C-H,NS(=O)(=O)c1c[c]nc(NCc2ccnc3c2CCCCCC3)n1 + hydrogen atom ([H]),106.7
C-H,NS(=O)(=O)c1ccnc(NCc2c[c]nc3c2CCCCCC3)n1 + hydrogen atom ([H]),107.1
N-H,[NH]S(=O)(=O)c1ccnc(NCc2ccnc3c2CCCCCC3)n1 + hydrogen atom ([H]),109.2
C-N,NS(=O)(=O)c1ccn[c]n1 + [NH]Cc1ccnc2c1CCCCCC2,111.2
C-H,NS(=O)(=O)c1ccnc(NCc2[c]cnc3c2CCCCCC3)n1 + hydrogen atom ([H]),112.6
C-H,NS(=O)(=O)c1[c]cnc(NCc2ccnc3c2CCCCCC3)n1 + hydrogen atom ([H]),118.3

c1[nH]cc2c1CCCC1CCCCC21

bond,radicals formed,bond dissociation enthalpy (kcal/mol)
C-H,c1[nH]cc2c1CCCC1CCCC[C]21 + hydrogen atom ([H]),90.4
C-H,[CH]1CCC2CCCCC2c2c[nH]cc21 + hydrogen atom ([H]),90.8
N-H,C1=C2CCCC3CCCCC3C2=C[N]1 + hydrogen atom ([H]),93.2
C-H,c1[nH]cc2c1CCC[C]1CCCCC12 + hydrogen atom ([H]),96.3
C-H,[CH]1CCc2c[nH]cc2C2CCCCC12 + hydrogen atom ([H]),97.5
C-H,[CH]1Cc2c[nH]cc2C2CCCCC2C1 + hydrogen atom ([H]),98.4
C-H,[CH]1CCCC2c3c[nH]cc3CCCC12 + hydrogen atom ([H]),98.5
C-H,[CH]1CCC2CCCc3c[nH]cc3C2C1 + hydrogen atom ([H]),99.1
C-H,[CH]1CCC2c3c[nH]cc3CCCC2C1 + hydrogen atom ([H]),99.2
C-H,[CH]1CCCC2CCCc3c[nH]cc3C12 + hydrogen atom ([H]),100.0
C-H,[c]1[nH]cc2c1C1CCCCC1CCC2 + hydrogen atom ([H]),118.6
C-H,[c]1[nH]cc2c1CCCC1CCCCC21 + hydrogen atom ([H]),119.4